Bonds broken and formed (computed, isolated molecules, 298.15 K, bond dissociation enthalpies in kcal/mol, ±0.5 kcal/mol):

O=[N+]([O-])C1CCN(O)C1 + methane (C) -> methanol (CO) + O=[N+]([O-])C1CCNC1; broken O-N in O=[N+]([O-])C1CCN(O)C1 60.8, C-H in methane (C) 104.7; formed O-C in methanol (CO) 91.8, N-H in O=[N+]([O-])C1CCNC1 92.6; ΔH 165.5 - 184.4 = -18.9 kcal/mol

NCc1ccc(C(F)(F)F)nc1 + methane (C) -> ethylamine (CCN) + 2-trifluoromethylpyridine (FC(F)(F)c1ccccn1); broken C-C in NCc1ccc(C(F)(F)F)nc1 97.0, C-H in methane (C) 104.7; formed C-C in ethylamine (CCN) 82.5, C-H in 2-trifluoromethylpyridine (FC(F)(F)c1ccccn1) 113.9; ΔH 201.7 - 196.4 = 5.3 kcal/mol